## Reaction enthalpies from bond strengths, calculated (gas phase, 298.15 K, bond dissociation enthalpies in kJ/mol, ±2 kJ/mol)

FC(F)Oc1ncns1 + ClCl → FC(F)Oc1nc(Cl)ns1 + Cl
Broken: C-H in FC(F)Oc1ncns1 475, Cl-Cl in ClCl 242
Formed: C-Cl in FC(F)Oc1nc(Cl)ns1 398, H-Cl in Cl 431
ΔH = 717 - 829 = -112 kJ/mol